Bond lengths and angles, calculated (gas phase, atoms numbered as in the SMILES, hydrogens last)

CS[C@@H]1O[C@H]1C1CCC1:

bond,length (Å)
C1-S2,1.803
S2-C3,1.767
C3-O4,1.431
O4-C5,1.434
C5-C6,1.495
C6-C7,1.548
C7-C8,1.544
C8-C9,1.545
C5-C3,1.462
C9-C6,1.544
C1-H10,1.088
C1-H11,1.087
C1-H12,1.087
C3-H13,1.085
C5-H14,1.086
C6-H15,1.092
C7-H16,1.088
C7-H17,1.090
C8-H18,1.087
C8-H19,1.089
C9-H20,1.090
C9-H21,1.088

angle,value (degrees)
C1-S2-C3,98.2
S2-C3-O4,118.1
S2-C3-C5,119.9
O4-C3-C5,59.4
C3-O4-C5,61.4
O4-C5-C6,116.4
O4-C5-C3,59.2
C6-C5-C3,122.4
C5-C6-C7,117.5
C5-C6-C9,119.5
C7-C6-C9,88.2
C6-C7-C8,88.1
C7-C8-C9,88.3
C8-C9-C6,88.2

CC(=O)O[C@@H]1CCN(O)C1:

bond,length (Å)
C1-C2,1.500
C2=O3,1.205
C2-O4,1.345
O4-C5,1.445
C5-C6,1.525
C6-C7,1.529
C7-N8,1.468
N8-O9,1.453
N8-C10,1.469
C10-C5,1.543
C1-H11,1.088
C1-H12,1.084
C1-H13,1.088
C5-H14,1.086
C6-H15,1.087
C6-H16,1.087
C7-H17,1.091
C7-H18,1.085
O9-H19,0.959
C10-H20,1.090
C10-H21,1.083

angle,value (degrees)
C1-C2-O3,125.5
C1-C2-O4,111.2
O3-C2-O4,123.4
C2-O4-C5,114.8
O4-C5-C6,107.5
O4-C5-C10,110.9
C6-C5-C10,104.5
C5-C6-C7,103.0
C6-C7-N8,105.1
C7-N8-O9,104.7
C7-N8-C10,103.3
O9-N8-C10,105.6
N8-C10-C5,107.8

C=C[C@@H](NC(C)=O)O/C=C/CC:

bond,length (Å)
C1=C2,1.330
C2-C3,1.501
C3-N4,1.435
N4-C5,1.363
C5-C6,1.508
C5=O7,1.218
C3-O8,1.419
O8-C9,1.369
C9=C10,1.332
C10-C11,1.499
C11-C12,1.527
C1-H13,1.080
C1-H14,1.081
C2-H15,1.082
C3-H16,1.092
N4-H17,1.005
C6-H18,1.087
C6-H19,1.088
C6-H20,1.088
C9-H21,1.082
C10-H22,1.083
C11-H23,1.092
C11-H24,1.092
C12-H25,1.089
C12-H26,1.090
C12-H27,1.090

angle,value (degrees)
C1-C2-C3,124.7
C2-C3-N4,113.1
C2-C3-O8,105.4
N4-C3-O8,110.8
C3-N4-C5,123.9
N4-C5-C6,115.3
N4-C5-O7,122.8
C6-C5-O7,122.0
C3-O8-C9,117.5
O8-C9-C10,128.5
C9-C10-C11,121.5
C10-C11-C12,111.9

C=C[C@@H](NC(C)=O)O/C=C\CC:

bond,length (Å)
C1=C2,1.330
C2-C3,1.498
C3-N4,1.442
N4-C5,1.367
C5-C6,1.507
C5=O7,1.217
C3-O8,1.412
O8-C9,1.373
C9=C10,1.331
C10-C11,1.496
C11-C12,1.526
C1-H13,1.079
C1-H14,1.080
C2-H15,1.083
C3-H16,1.092
N4-H17,1.005
C6-H18,1.086
C6-H19,1.088
C6-H20,1.088
C9-H21,1.083
C10-H22,1.083
C11-H23,1.089
C11-H24,1.093
C12-H25,1.089
C12-H26,1.089
C12-H27,1.090

angle,value (degrees)
C1-C2-C3,124.6
C2-C3-N4,109.8
C2-C3-O8,108.6
N4-C3-O8,111.8
C3-N4-C5,122.6
N4-C5-C6,115.3
N4-C5-O7,122.6
C6-C5-O7,122.1
C3-O8-C9,114.3
O8-C9-C10,121.4
C9-C10-C11,125.3
C10-C11-C12,111.9

CS[C@@H]1CO[C@@H]2CCCCC[C@H](S(C)(=O)=O)[C@@H]2C1:

bond,length (Å)
C1-S2,1.802
S2-C3,1.808
C3-C4,1.520
C4-O5,1.418
O5-C6,1.428
C6-C7,1.537
C7-C8,1.533
C8-C9,1.526
C9-C10,1.526
C10-C11,1.533
C11-C12,1.536
C12-S13,1.800
S13-C14,1.771
S13=O15,1.436
S13=O16,1.436
C12-C17,1.538
C17-C18,1.531
C18-C3,1.524
C17-C6,1.542
C1-H19,1.088
C1-H20,1.087
C1-H21,1.087
C3-H22,1.093
C4-H23,1.096
C4-H24,1.088
C6-H25,1.092
C7-H26,1.091
C7-H27,1.089
C8-H28,1.093
C8-H29,1.093
C9-H30,1.093
C9-H31,1.092
C10-H32,1.092
C10-H33,1.094
C11-H34,1.086
C11-H35,1.090
C12-H36,1.094
C14-H37,1.087
C14-H38,1.088
C14-H39,1.086
C17-H40,1.093
C18-H41,1.089
C18-H42,1.094

angle,value (degrees)
C1-S2-C3,100.1
S2-C3-C4,111.5
S2-C3-C18,109.0
C4-C3-C18,109.7
C3-C4-O5,111.3
C4-O5-C6,113.0
O5-C6-C7,110.9
O5-C6-C17,107.8
C7-C6-C17,116.7
C6-C7-C8,114.8
C7-C8-C9,117.5
C8-C9-C10,116.8
C9-C10-C11,116.6
C10-C11-C12,113.4